Conformers, calculated (isolated molecules, atoms numbered as in the SMILES, hydrogens last, ±0.4 kJ/mol):

**C#C/C=C\CO[C@@H](C=C)P(C)C**

conformer	shape	ΔE (kJ/mol)
1	C3-C4-C5-O6 -115°; C4-C5-O6-C7 78°; C5-O6-C7-C8 83°; O6-C7-C8-C9 12°; O6-C7-P10-C11 53°	0.00
2	C3-C4-C5-O6 131°; C4-C5-O6-C7 -176°; C5-O6-C7-C8 80°; O6-C7-C8-C9 12°; O6-C7-P10-C11 53°	2.36
3	C3-C4-C5-O6 133°; C4-C5-O6-C7 87°; C5-O6-C7-C8 82°; O6-C7-C8-C9 11°; O6-C7-P10-C11 54°	6.52
4	C3-C4-C5-O6 111°; C4-C5-O6-C7 -74°; C5-O6-C7-C8 156°; O6-C7-C8-C9 6°; O6-C7-P10-C11 -82°	6.91
5	C3-C4-C5-O6 -119°; C4-C5-O6-C7 75°; C5-O6-C7-C8 81°; O6-C7-C8-C9 16°; O6-C7-P10-C11 -64°	7.02

**CSCC(=O)N(C)CCCl**

conformer	shape	ΔE (kJ/mol)
1	C1-S2-C3-C4 60°; S2-C3-C4-O5 -98°; C3-C4-N6-C7 5°; C4-N6-C8-C9 -76°; N6-C8-C9-Cl10 -63°	0.00
2	C1-S2-C3-C4 -62°; S2-C3-C4-O5 101°; C3-C4-N6-C7 4°; C4-N6-C8-C9 -73°; N6-C8-C9-Cl10 -62°	1.12
3	C1-S2-C3-C4 -63°; S2-C3-C4-O5 99°; C3-C4-N6-C7 179°; C4-N6-C8-C9 100°; N6-C8-C9-Cl10 178°	4.68
4	C1-S2-C3-C4 62°; S2-C3-C4-O5 -97°; C3-C4-N6-C7 -178°; C4-N6-C8-C9 93°; N6-C8-C9-Cl10 177°	6.38
5	C1-S2-C3-C4 -60°; S2-C3-C4-O5 101°; C3-C4-N6-C7 -178°; C4-N6-C8-C9 98°; N6-C8-C9-Cl10 74°	8.83

**NC(=O)[C@@H](Br)Cc1ccc(Cl)cc1**

conformer	shape	ΔE (kJ/mol)
1	H14-N1-C2-O3 1°; N1-C2-C4-Br5 -7°; C2-C4-C6-C7 -61°; C4-C6-C7-C8 83°	0.00
2	H14-N1-C2-O3 178°; N1-C2-C4-Br5 -8°; C2-C4-C6-C7 -59°; C4-C6-C7-C8 85°	0.01
3	H14-N1-C2-O3 -173°; N1-C2-C4-Br5 -16°; C2-C4-C6-C7 167°; C4-C6-C7-C8 -77°	3.56
4	H14-N1-C2-O3 165°; N1-C2-C4-Br5 83°; C2-C4-C6-C7 73°; C4-C6-C7-C8 86°	4.38